Computed electron affinities of radicals (isolated molecules, 298.15 K, from a machine-learned potential, ±0.03 eV)

radical	anion	electron affinity (eV)
C=Cc1cc(C(=O)OC)nc([NH])n1	C=Cc1cc(C(=O)OC)nc([NH-])n1	2.694
CC(=O)OB(O[Si](C)(C)[CH]C(=O)O)C1CCC2CCCC21	CC(=O)OB(O[Si](C)(C)[CH-]C(=O)O)C1CCC2CCCC21	2.774